## Bond strengths (calculated, isolated molecules, 298.15 K, some bonds left out, machine-learned potential, ±0.5 kcal/mol)

### O=C(O)C1CCO1

bond,radicals formed,bond dissociation enthalpy (kcal/mol)
C-H,O=C(O)[C]1CCO1 + [H],87.1
C-C,O=[C]O + [CH]1CCO1,88.4
C-H,O=C(O)C1C[CH]O1 + [H],97.2
C-H,O=C(O)C1[CH]CO1 + [H],102.2
C-O,O=[C]C1CCO1 + [OH],109.8

### CSc1ccc(CN)s1

bond,radicals formed,bond dissociation enthalpy (kcal/mol)
C-S,[CH3] + NCc1ccc([S])s1,60.9
C-N,[CH2]c1ccc(SC)s1 + [NH2],70.0
C-H,CSc1ccc([CH]N)s1 + [H],78.7
C-S,C[S] + NCc1cc[c]s1,90.6
C-H,[CH2]Sc1ccc(CN)s1 + [H],94.6
C-C,CSc1cc[c]s1 + [CH2]N,99.4
N-H,CSc1ccc(C[NH])s1 + [H],101.1
C-H,CSc1c[c]c(CN)s1 + [H],114.9
C-H,CSc1[c]cc(CN)s1 + [H],115.8

### COC(=O)C1CCN([N+](=O)[O-])C(=O)C1

bond,radicals formed,bond dissociation enthalpy (kcal/mol)
N-N,COC(=O)C1CC[N]C(=O)C1 + O=[N+][O-],44.6
C-O,[CH3] + [O]C(=O)C1CCN([N+](=O)[O-])C(=O)C1,89.4
C-H,COC(=O)[C]1CCN([N+](=O)[O-])C(=O)C1 + [H],91.7
C-C,CO[C]=O + O=C1C[CH]CCN1[N+](=O)[O-],91.9
C-H,COC(=O)C1[CH]C(=O)N([N+](=O)[O-])CC1 + [H],94.1
C-H,COC(=O)C1C[CH]N([N+](=O)[O-])C(=O)C1 + [H],95.6
C-H,[CH2]OC(=O)C1CCN([N+](=O)[O-])C(=O)C1 + [H],99.8
C-H,COC(=O)C1[CH]CN([N+](=O)[O-])C(=O)C1 + [H],100.8
C-O,C[O] + O=[C]C1CCN([N+](=O)[O-])C(=O)C1,101.3

### C=CC(=C)CC(=O)O

bond,radicals formed,bond dissociation enthalpy (kcal/mol)
C-C,[CH2]C(=C)C=C + O=[C]O,80.3
C-H,C=CC(=C)[CH]C(=O)O + [H],85.6
C-C,C=[C]C=C + [CH2]C(=O)O,86.9
C-H,C=[C]C(=C)CC(=O)O + [H],102.7
C-O,C=CC(=C)C[C]=O + [OH],109.0
O-H,C=CC(=C)CC([O])=O + [H],109.1
C-H,[CH]=CC(=C)CC(=O)O + [H],111.3
C-H,[CH]=C(C=C)CC(=O)O + [H],113.1
C-C,[CH]=C + C=[C]CC(=O)O,113.7